# Calculated deprotonation enthalpy by substituent (isolated molecules, 298.15 K, from a machine-learned potential, ±0.5 kcal/mol)

substituent      molecule                 product                      deprotonation enthalpy (kcal/mol)
nitro            O=C(NCCl)OC[N+](=O)[O-]  O=C(NCCl)O[CH-][N+](=O)[O-]  341.6
formyl           O=CCOC(=O)NCCl           O=C[CH-]OC(=O)NCCl           342.0
acetyl           CC(=O)COC(=O)NCCl        CC(=O)[CH-]OC(=O)NCCl        345.8
carboxy          O=C(O)COC(=O)NCCl        O=C(O)[CH-]OC(=O)NCCl        360.4
methylsulfonyl   CS(=O)(=O)COC(=O)NCCl    CS(=O)(=O)[CH-]OC(=O)NCCl    361.1
cyano            N#CCOC(=O)NCCl           N#C[CH-]OC(=O)NCCl           361.8
methoxycarbonyl  COC(=O)COC(=O)NCCl       COC(=O)[CH-]OC(=O)NCCl       364.9
carbamoyl        NC(=O)COC(=O)NCCl        NC(=O)[CH-]OC(=O)NCCl        368.9